Computed geometry (isolated molecules, Å, at the energy minimum)

39
C13H19FN4OS
C 4.239 0.307 -1.216
C -1.569 0.009 -1.354
C 4.085 0.868 1.373
C -0.911 0.014 0.070
C -3.084 -0.170 -1.354
C 0.244 -1.675 -1.209
H 6.217 0.651 1.307
H -4.562 -1.440 -0.901
C -0.815 -1.087 -2.155
O -3.814 0.742 -1.703
H -0.213 2.047 -0.124
H -1.681 2.370 1.516
H 4.025 1.101 2.426
C 2.939 0.809 0.572
F -1.276 -2.327 0.475
H 1.212 -1.191 -1.334
H -0.367 -0.677 -3.057
H 4.289 0.080 -2.273
H -3.296 1.683 1.725
S 1.396 1.118 1.351
N 3.013 0.525 -0.724
C -1.528 -0.095 2.470
H -2.681 1.950 0.100
C -0.281 -1.380 0.176
N 5.388 0.337 -0.558
H 0.839 0.884 -0.921
C 0.230 1.057 -0.035
H 0.387 -2.746 -1.338
N -1.893 0.282 1.114
H -2.422 -0.017 3.088
N -3.567 -1.401 -1.033
H 0.463 -1.457 0.965
H -1.516 -1.859 -2.464
H -3.004 -1.989 -0.442
H -1.186 -1.125 2.510
C 5.290 0.621 0.750
H -0.761 0.552 2.916
C -2.401 1.646 1.106
H -1.428 0.985 -1.815
SMILES: CN(C)[C@@]1(CSc2ccncn2)[C@@H](F)CC[C@H]1C(N)=O

39
C13H19FN4OS
H 2.130 -3.115 -0.943
H -1.545 -3.251 1.072
N -1.374 5.285 1.080
C -0.727 -3.181 -0.941
H 1.689 3.963 1.539
O -2.648 -1.088 0.999
C -0.794 -1.765 -1.474
C -1.862 4.242 0.423
H -0.369 0.521 2.418
H 0.324 6.006 2.008
H 3.337 -2.008 -0.295
H -2.070 0.725 2.575
H 0.149 -3.673 -1.361
N -1.293 0.136 2.329
C -0.230 0.558 -0.719
S 0.968 1.549 0.211
C -0.096 5.165 1.473
N -1.233 3.101 0.120
H 3.152 -0.416 -1.929
F -0.413 -1.683 -2.806
H -1.227 0.787 -0.355
C 2.097 -0.663 -2.055
C 0.118 -0.923 -0.556
H -1.811 -1.378 -1.405
C -1.525 -0.806 1.376
H 0.168 -3.641 0.996
H 1.593 0.219 -2.438
C 0.033 3.001 0.522
H -2.889 4.314 0.091
C -0.286 -1.504 0.832
N 1.569 -1.053 -0.752
H -1.603 -3.758 -1.224
C 0.660 4.041 1.219
H -0.198 0.852 -1.766
H 1.997 -2.505 0.719
C 2.272 -2.239 -0.296
C -0.608 -3.001 0.583
H 0.532 -1.360 1.536
H 2.012 -1.455 -2.804
SMILES: CN(C)[C@]1(CSc2ccncn2)[C@@H](C(N)=O)CC[C@@H]1F

34
C13H19NO
C -0.330 3.269 1.126
C -1.264 2.113 1.452
H -1.610 2.248 2.481
O 0.101 -1.876 1.006
C -1.239 -0.221 2.151
H -2.151 -0.526 1.614
H 3.063 -0.256 -1.024
C 1.230 -1.370 -1.022
H -0.852 4.218 1.249
H -0.496 -2.603 -1.298
H 2.301 -2.567 -4.547
H 3.744 -1.010 -3.275
H 0.179 -3.363 -3.556
C -0.102 0.374 0.160
C 0.796 -0.849 0.317
C -2.487 2.132 0.535
H 0.457 1.156 -0.354
C 2.811 -1.355 -2.851
C 2.426 -0.930 -1.584
H -0.851 -2.260 2.740
C 0.809 -2.678 -3.006
H -3.052 3.051 0.691
H -3.154 1.293 0.729
H -2.192 2.100 -0.514
C 2.002 -2.231 -3.565
C -0.329 -1.424 2.278
C 0.423 -2.249 -1.741
H -1.527 0.125 3.145
H 0.017 3.222 0.094
N -0.525 0.845 1.469
H 0.537 3.256 1.783
H 1.675 -0.555 0.904
H 0.540 -1.159 2.890
H -0.950 0.081 -0.479
SMILES: CC(C)N1CCO[C@@H](c2ccccc2)C1

20
C7H9NO2S
H -0.213 -0.561 4.388
H 2.415 0.682 -1.249
C 0.773 0.194 -2.563
H -1.000 -2.077 3.920
O -0.078 -1.043 2.373
C -1.519 0.878 -1.655
N -0.034 -0.194 -0.258
H 1.045 -0.856 -2.672
C -0.284 0.301 -1.512
C -0.139 -1.437 3.750
C -1.159 -0.396 1.947
H -1.935 1.329 -2.540
H 1.770 2.068 -2.127
H 2.785 0.891 -2.964
H 0.784 -1.972 3.935
S -2.398 0.805 -0.196
O -2.130 -0.150 2.622
H 0.362 0.524 -3.517
C -1.058 0.004 0.524
C 2.013 1.009 -2.206
SMILES: CCc1csc(C(=O)OC)n1